# Calculated conformers (gas phase, atoms numbered as in the SMILES, hydrogens last, ±0.4 kJ/mol)

## C(#CN1CCC[C@@H]2CN[C@@H]3CCCN[C@]231)c1ccccc1

conformer  shape                                                   ΔE (kJ/mol)
1          N9 on C10 axial; N3 on C15 axial; C7 on C15 equatorial  0.0
2          N9 on C10 axial; N3 on C15 axial; C7 on C15 equatorial  14.5
3          differs in other angles                                 21.9
4          differs in other angles                                 32.9

## C(#CN1CCC[C@@H]2CN[C@H]3CCCN[C@]231)c1ccccc1

conformer  shape                                                        ΔE (kJ/mol)
1          N9 on C10 equatorial; N3 on C15 axial; C7 on C15 equatorial  0.0
2          N9 on C10 equatorial; N3 on C15 axial; C7 on C15 equatorial  8.4
3          N9 on C10 equatorial; N3 on C15 axial; C7 on C15 equatorial  13.0
4          differs in other angles                                      18.4

## CO[C@@]1(C[C@@H](O)C(F)(F)F)S[C@H]1F

conformer  shape                                                                                                                     ΔE (kJ/mol)
1          C1-O2-C3-C4 -76°; O2-C3-C4-C5 -57°; C3-C4-C5-O6 67°; C4-C5-O6-H20 -52°; C4-C5-C7-F8 -58°; hydrogen bond O6-H···O2 2.01 Å  0.0
2          C1-O2-C3-C4 -71°; O2-C3-C4-C5 178°; C3-C4-C5-O6 70°; C4-C5-O6-H20 -177°; C4-C5-C7-F8 -175°                                1.4
3          C1-O2-C3-C4 -157°; O2-C3-C4-C5 50°; C3-C4-C5-O6 -67°; C4-C5-O6-H20 43°; C4-C5-C7-F8 170°; hydrogen bond O6-H···O2 1.94 Å  2.9
4          C1-O2-C3-C4 -69°; O2-C3-C4-C5 -49°; C3-C4-C5-O6 171°; C4-C5-O6-H20 -179°; C4-C5-C7-F8 -171°                               3.1
5          C1-O2-C3-C4 -69°; O2-C3-C4-C5 -168°; C3-C4-C5-O6 70°; C4-C5-O6-H20 59°; C4-C5-C7-F8 -62°                                  5.6

## CO[C@@]1(C[C@H](O)C(F)(F)F)S[C@@H]1F

conformer  shape                                                                                                                    ΔE (kJ/mol)
1          C1-O2-C3-C4 -70°; O2-C3-C4-C5 -54°; C3-C4-C5-O6 -57°; C4-C5-O6-H20 -43°; C4-C5-C7-F8 -57°                                0.0
2          C1-O2-C3-C4 -75°; O2-C3-C4-C5 -49°; C3-C4-C5-O6 59°; C4-C5-O6-H20 -53°; C4-C5-C7-F8 66°; hydrogen bond O6-H···O2 2.01 Å  3.6
3          C1-O2-C3-C4 -73°; O2-C3-C4-C5 118°; C3-C4-C5-O6 -65°; C4-C5-O6-H20 172°; C4-C5-C7-F8 175°                                5.7
4          C1-O2-C3-C4 -77°; O2-C3-C4-C5 157°; C3-C4-C5-O6 -73°; C4-C5-O6-H20 82°; C4-C5-C7-F8 -180°                                8.8

## CO[C@@]1(C[C@H](O)C(F)(F)F)S[C@H]1F

conformer  shape                                                                                                                     ΔE (kJ/mol)
1          C1-O2-C3-C4 -72°; O2-C3-C4-C5 -55°; C3-C4-C5-O6 -68°; C4-C5-O6-H20 169°; C4-C5-C7-F8 175°                                 0.0
2          C1-O2-C3-C4 -76°; O2-C3-C4-C5 -52°; C3-C4-C5-O6 60°; C4-C5-O6-H20 -52°; C4-C5-C7-F8 71°; hydrogen bond O6-H···O2 2.02 Å   1.6
3          C1-O2-C3-C4 -175°; O2-C3-C4-C5 -54°; C3-C4-C5-O6 66°; C4-C5-O6-H20 -42°; C4-C5-C7-F8 69°; hydrogen bond O6-H···O2 1.95 Å  2.5
4          C1-O2-C3-C4 -164°; O2-C3-C4-C5 68°; C3-C4-C5-O6 -68°; C4-C5-O6-H20 31°; C4-C5-C7-F8 56°; hydrogen bond O6-H···O2 1.96 Å   4.0
5          C1-O2-C3-C4 -75°; O2-C3-C4-C5 172°; C3-C4-C5-O6 -79°; C4-C5-O6-H20 72°; C4-C5-C7-F8 57°                                   11.4

## CNCNC1CC1

conformer  shape                                                   ΔE (kJ/mol)
1          C1-N2-C3-N4 59°; N2-C3-N4-C5 77°; C3-N4-C5-C6 -162°     0.0
2          C1-N2-C3-N4 178°; N2-C3-N4-C5 179°; C3-N4-C5-C6 156°    0.5
3          C1-N2-C3-N4 -176°; N2-C3-N4-C5 -65°; C3-N4-C5-C6 -150°  0.8
4          C1-N2-C3-N4 -74°; N2-C3-N4-C5 179°; C3-N4-C5-C6 -156°   0.9
5          C1-N2-C3-N4 59°; N2-C3-N4-C5 -169°; C3-N4-C5-C6 156°    2.8